Geometry (computed, isolated molecules, Å, at the energy minimum):

**COCC(=O)/C=C(\O)Cl, C5H7ClO3**

Rotational constants (GHz): 2.605, 0.660, 0.530

16
COCC(=O)/C=C(\O)Cl
H -0.7049 -0.0900 -1.8024
C -1.0163 -0.4116 2.5509
H 0.2692 0.8755 1.4458
C -0.3778 0.0183 1.4289
O -1.3419 -1.7116 0.1575
C 1.5206 1.2696 -2.0218
H -1.8237 -1.7989 1.6590
H 0.7979 1.5364 -2.7976
C -0.6024 -0.7154 0.2164
H 2.1162 2.1411 -1.7699
C 0.0776 -0.2794 -1.0582
Cl -0.8196 0.3931 4.0502
H 0.6779 -1.1233 -1.4181
O 0.8678 0.8569 -0.8407
O -1.8153 -1.4422 2.6040
H 2.1748 0.4815 -2.4042

**C/C(C=O)=C\CCl, C5H7ClO**

Rotational constants (GHz): 5.649, 0.886, 0.827

14
C/C(C=O)=C\CCl
H 0.7997 1.7596 -0.1283
Cl 2.5422 0.1564 -1.9508
H 2.7132 0.2262 0.3808
H -1.3034 2.2440 0.2572
H -1.7564 -1.4350 -0.4910
C -1.6207 1.1892 0.3337
C 0.6810 0.6820 -0.0825
C -0.5474 0.1910 0.1417
C 1.9233 -0.1057 -0.2869
H -1.3511 -1.4683 1.2071
O -2.7728 0.8985 0.5627
C -0.9527 -1.2444 0.2183
H -0.1303 -1.9212 0.0078
H 1.7755 -1.1722 -0.1696

**CCOc1cccc(C(=O)OC)c1C(=O)O, C11H12O5**

Rotational constants (GHz): 0.994, 0.347, 0.270

28
CCOc1cccc(C(=O)OC)c1C(=O)O
C -2.0300 -0.6501 4.0167
O 1.5682 0.8103 -3.2970
H -2.2751 0.4091 4.0499
C 2.2806 -0.9603 0.3384
O -1.7989 1.9306 -0.1558
H -3.2956 0.3930 -0.9275
O -0.6084 1.1185 -2.8552
C 0.7858 0.1504 -1.1795
H 2.8032 -0.3894 -1.6646
C 0.0463 -0.4183 1.0464
C 1.3195 1.3774 -4.5880
H -2.8566 -1.1835 3.5526
C -0.2118 0.1456 -0.2084
H 2.2743 1.3605 -5.1001
C -1.5553 0.7830 -0.4080
O -2.4718 -0.1021 -0.8291
C 2.0388 -0.4020 -0.9045
C 0.4844 0.7425 -2.5111
H 0.0791 -0.3334 3.6909
H 1.5013 -1.4119 2.2829
H 0.5827 0.7855 -5.1242
H 3.2469 -1.3918 0.5564
O -0.9824 -0.3718 1.9240
C 1.2930 -0.9732 1.3198
C -0.7586 -0.8694 3.2376
H 0.9533 2.3954 -4.4865
H -1.9083 -1.0135 5.0357
H -0.5045 -1.9314 3.1882

**CSCC(=O)Nc1cc(S)ns1, C6H8N2OS3**

Rotational constants (GHz): 1.384, 0.286, 0.250

20
CSCC(=O)Nc1cc(S)ns1
C 1.6810 0.7659 -1.4198
C 0.3639 0.5989 -1.0804
S -0.5615 1.9214 -1.6714
N 0.7421 2.6830 -2.3495
S 3.3937 2.5111 -2.7373
H 2.4793 0.0825 -1.1766
C -1.4851 -0.5459 -0.0451
N -0.1645 -0.4607 -0.3633
H -2.7856 -1.5030 1.3194
H 0.4531 -1.1707 0.0033
H -1.4323 -1.0240 3.5187
C -0.4867 -1.1801 3.0053
O -2.2892 0.2982 -0.3924
H 0.2639 -1.4957 3.7254
H -0.1619 -0.2551 2.5330
S -0.6437 -2.5071 1.7957
C 1.8290 1.9767 -2.1435
H -2.1977 -2.5470 0.0293
C -1.9047 -1.7743 0.7411
H 2.9070 3.6259 -3.2918

**CC#C[C@H](Cc1ccc(C#N)cc1)OC(C)=O, C14H13NO2**

Rotational constants (GHz): 0.743, 0.238, 0.192

30
CC#C[C@H](Cc1ccc(C#N)cc1)OC(C)=O
C 0.7894 -0.3018 -2.5612
O 1.6730 -2.0676 0.2224
N -4.6511 4.2606 0.4009
H 0.8644 -0.3157 1.9429
C -0.3055 2.1838 0.0648
C -2.6722 1.5380 1.3787
H -0.3268 -1.5784 0.1634
H 0.2386 -0.4555 -4.5893
C -3.7312 3.5628 0.4931
H 0.6141 2.4299 -0.4485
H -1.3509 3.9243 -0.6433
H 3.4981 -3.3857 1.4637
C 2.5452 -3.9042 1.3914
H 2.5788 -4.5358 0.5058
C -0.3719 1.0231 0.8336
C 0.8579 0.1624 -3.9426
C -1.5655 0.7103 1.4868
C -2.5919 2.6989 0.6070
H -3.5938 1.2966 1.8879
O 0.4414 -2.8640 1.9311
C 1.4314 -2.9128 1.2462
C 0.7974 0.0864 0.9329
H 1.7292 0.5982 0.6951
H 2.3738 -4.5108 2.2730
H 0.5085 1.1906 -4.0159
H -1.6226 -0.1892 2.0864
C 0.6334 -1.0984 -0.0251
C 0.7313 -0.6926 -1.4224
H 1.8819 0.1235 -4.3085
C -1.4045 3.0229 -0.0505

**O=C[C@H](CCO)CC1CC1, C8H14O2**

Rotational constants (GHz): 2.478, 0.664, 0.619

24
O=C[C@H](CCO)CC1CC1
H -0.5076 -1.8159 -1.4438
C 0.5476 -0.7049 -2.9573
H 1.2813 0.2411 3.2781
H 2.2427 -0.1763 -2.2062
O 1.8931 -0.9755 -2.6140
H -1.2280 -1.0158 0.7913
H -1.0439 0.9236 3.9665
H -1.7102 -0.5723 3.1720
C -0.9431 0.1883 3.1836
H -0.3724 2.1646 -0.8813
H 0.4690 0.2729 -3.4397
H 1.0306 -0.4441 -0.1902
O 1.5174 1.7453 -1.4086
H -0.1077 1.6701 1.7894
H -1.8246 0.5443 0.2609
C -0.3923 -0.7775 -1.7581
H 0.2554 -1.4542 -3.6910
C -0.9246 0.0147 0.5903
H 0.6003 -1.2495 2.4857
C 0.4412 1.4179 -0.9601
H -1.3809 -0.4195 -2.0615
C -0.3933 0.6273 1.8589
C 0.1029 0.0142 -0.5369
C 0.4469 -0.2187 2.7720